## Geometry and vibrations, computed (isolated molecules, Å, at the energy minimum)

### NC[C@H](N)c1n[nH]nc1C(F)(F)F, C5H8F3N5

Vibrational wavenumbers, cm⁻¹: 15, 44, 86, 118, 150, 154, 243, 250, 272, 306, 338, 347, 387, 441, 466, 522, 555, 590, 619, 725, 746, 779, 798, 852, 888, 942, 980, 1007, 1087, 1100, 1142, 1151, 1175, 1193, 1202, 1235, 1281, 1308, 1332, 1375, 1387, 1407, 1423, 1473, 1496, 1545, 1568, 1668, 1671, 3032, 3061, 3101, 3498, 3499, 3583, 3585, 3674
Zero-point energy: 412 kJ/mol
Entropy at 298.15 K (vibrations below 60 cm^-1 counted as 60): 459.6 J/(mol K)
Rotational constants (GHz): 1.073, 0.629, 0.470

21
C5H8F3N5
H -0.19 1.96 0.10
F 1.19 1.13 -2.04
N -1.96 -0.83 0.76
N 0.84 -1.15 1.47
H -1.11 -0.09 -0.98
N 2.12 -1.44 1.29
C 0.48 -0.60 0.32
N 2.64 -1.13 0.13
H -2.35 2.20 -0.71
C 1.73 -0.10 -1.92
C -0.99 1.39 0.56
H -2.05 -1.75 0.34
H -0.82 1.40 1.64
F 1.06 -0.89 -2.76
F 2.99 -0.04 -2.32
N -2.26 2.04 0.28
H 2.67 -1.88 2.01
H -3.01 1.42 0.55
H -1.70 -0.99 1.72
C -0.91 -0.07 0.09
C 1.61 -0.58 -0.51

### NC[C@H](NO)OC(=O)c1nc(C(F)(F)F)c2c(N)nncc2n1, C10H10F3N7O3

Vibrational wavenumbers, cm⁻¹: 12, 26, 37, 53, 69, 90, 102, 118, 143, 147, 161, 188, 230, 240, 252, 262, 283, 285, 316, 317, 331, 343, 365, 416, 452, 464, 475, 488, 512, 524, 548, 556, 587, 614, 619, 662, 693, 720, 731, 740, 809, 830, 838, 852, 855, 866, 883, 918, 939, 970, 1009, 1029, 1030, 1098, 1116, 1122, 1145, 1169, 1172, 1205, 1223, 1237, 1263, 1283, 1317, 1342, 1362, 1377, 1378, 1390, 1406, 1422, 1445, 1454, 1501, 1514, 1520, 1587, 1600, 1621, 1661, 1665, 1795, 3031, 3101, 3112, 3211, 3511, 3518, 3588, 3600, 3722, 3834
Zero-point energy: 608 kJ/mol
Entropy at 298.15 K (vibrations below 60 cm^-1 counted as 60): 621.5 J/(mol K)
Rotational constants (GHz): 0.425, 0.158, 0.125

33
C10H10F3N7O3
O -1.47 3.77 1.42
N 0.21 -0.49 -0.49
C -2.76 3.00 -1.08
H 4.74 -3.45 -0.57
H -1.87 3.62 -1.13
F 0.96 -0.46 -2.92
H -1.74 4.69 1.48
C 1.69 -2.77 2.61
F 2.98 -0.66 -2.23
N 3.89 -2.95 -0.78
C 1.21 -1.97 1.55
C -0.31 -0.50 0.76
N 2.75 -3.53 2.50
C -2.75 2.23 0.22
H 3.99 -2.19 -1.43
C -1.52 0.37 1.01
H -3.02 2.55 -3.06
C 1.89 -1.99 0.32
O -1.59 1.35 0.10
N 0.11 -1.22 1.77
H -2.06 1.51 -2.28
H -3.64 3.65 -1.06
C 1.27 -1.23 -0.70
N 3.46 -3.53 1.35
C 3.09 -2.81 0.31
F 1.80 -2.42 -2.67
H -2.71 2.48 2.19
N -2.72 3.07 1.37
H 1.17 -2.78 3.55
H -3.63 1.60 0.31
O -2.29 0.20 1.91
C 1.75 -1.19 -2.15
N -2.90 2.05 -2.19

### NC[C@](O)(Cc1nc(OC(F)(F)F)c(F)o1)C[C@H]1C[C@H](Br)O1, C11H13BrF4N2O4

Vibrational wavenumbers, cm⁻¹: 14, 16, 26, 36, 49, 56, 63, 90, 94, 110, 148, 192, 209, 232, 247, 253, 278, 293, 308, 318, 355, 362, 381, 398, 408, 449, 490, 515, 544, 571, 588, 592, 616, 640, 647, 675, 695, 747, 764, 789, 792, 844, 864, 879, 899, 914, 940, 961, 975, 989, 990, 1018, 1043, 1077, 1089, 1104, 1132, 1152, 1171, 1186, 1215, 1230, 1251, 1256, 1259, 1259, 1276, 1288, 1292, 1314, 1316, 1318, 1341, 1354, 1391, 1403, 1430, 1434, 1452, 1472, 1475, 1487, 1506, 1625, 1665, 1768, 3037, 3038, 3056, 3066, 3086, 3089, 3118, 3122, 3150, 3170, 3517, 3605, 3698
Zero-point energy: 671 kJ/mol
Entropy at 298.15 K (vibrations below 60 cm^-1 counted as 60): 644.7 J/(mol K)
Rotational constants (GHz): 0.448, 0.073, 0.068

35
C11H13BrF4N2O4
N -0.58 -0.41 2.64
H 0.24 -0.72 3.13
O -4.27 -0.15 -2.45
C -1.07 0.66 -1.53
H -1.36 -0.96 2.98
H 1.56 1.15 2.21
H 4.87 -0.11 0.95
C 1.65 0.87 1.16
C -3.05 0.43 -2.23
C -4.40 -0.77 -3.65
F -3.53 -1.76 -3.81
Br 4.62 -2.95 1.62
C -2.69 1.70 -2.46
N -2.00 -0.23 -1.63
H -1.38 -0.74 0.74
H 3.90 -1.46 3.46
C 0.28 0.55 -0.93
O 2.36 -1.33 2.06
C 2.62 -0.28 1.06
H 2.08 1.73 0.64
F -4.24 0.07 -4.66
H 0.73 -0.39 -1.24
O -0.55 1.75 0.94
C 3.72 -1.38 2.40
O -1.43 1.88 -2.03
H 4.09 0.77 2.30
C -0.41 -0.62 1.20
C 0.24 0.63 0.61
C 4.03 -0.09 1.64
F -5.62 -1.27 -3.70
H 0.89 1.37 -1.31
H 2.63 -0.74 0.07
F -3.28 2.73 -2.99
H 0.19 -1.51 0.96
H -0.84 1.58 1.84

### NC[C@](O)(Cc1nc(OC(F)(F)F)c(F)o1)C[C@@H]1C[C@@H](Br)O1, C11H13BrF4N2O4

Vibrational wavenumbers, cm⁻¹: 10, 16, 25, 33, 40, 44, 60, 84, 112, 127, 153, 166, 217, 231, 244, 262, 274, 294, 324, 335, 348, 375, 383, 387, 423, 445, 456, 517, 544, 576, 579, 593, 627, 639, 647, 676, 702, 727, 773, 785, 800, 858, 866, 879, 910, 920, 939, 950, 970, 981, 1001, 1020, 1041, 1070, 1074, 1104, 1115, 1161, 1181, 1196, 1215, 1229, 1242, 1249, 1254, 1255, 1273, 1286, 1289, 1320, 1322, 1323, 1337, 1364, 1369, 1408, 1428, 1434, 1455, 1473, 1481, 1488, 1500, 1622, 1673, 1769, 3018, 3039, 3062, 3078, 3092, 3102, 3108, 3137, 3150, 3178, 3507, 3601, 3713
Zero-point energy: 671 kJ/mol
Entropy at 298.15 K (vibrations below 60 cm^-1 counted as 60): 642.6 J/(mol K)
Rotational constants (GHz): 0.402, 0.080, 0.078

35
C11H13BrF4N2O4
N -0.77 -1.19 -2.23
C -0.65 -0.97 0.20
C -1.87 -0.01 0.19
Br 3.92 -3.55 2.74
C 0.22 -0.71 1.42
H 0.62 0.30 1.37
O -1.17 -2.29 0.31
H -2.33 -0.03 1.17
H 0.92 -1.61 -1.09
H 2.01 -2.92 4.19
F 0.02 4.95 -3.92
C 0.13 -0.87 -1.12
H 0.59 0.12 -1.20
H -2.59 -0.39 -0.53
O 2.12 -1.38 2.80
O -1.04 4.08 -2.25
C 2.16 -2.73 3.14
F -0.43 4.40 0.77
C -1.11 3.18 -1.23
H 2.05 -1.65 0.73
H -1.25 -0.36 -2.54
H -0.41 -0.77 2.31
N -1.56 1.89 -1.39
C -1.54 1.38 -0.20
C -0.85 3.38 0.08
H 1.32 -3.92 1.43
H -0.24 -1.54 -3.01
C 1.37 -1.67 1.58
H -1.48 -2.51 -0.58
F 0.43 2.89 -3.44
C 0.14 4.08 -2.94
H 0.11 -3.19 2.53
F 1.16 4.44 -2.16
C 1.11 -3.09 2.10
O -1.11 2.25 0.76

### NC[C@](O)(Cc1nnc2nnsc2n1)OC/C=N/O, C8H11N7O3S

Vibrational wavenumbers, cm⁻¹: 28, 36, 58, 79, 82, 125, 140, 155, 182, 204, 232, 233, 255, 280, 298, 339, 341, 378, 381, 398, 432, 437, 456, 480, 528, 534, 564, 569, 586, 641, 698, 708, 741, 770, 776, 831, 859, 876, 887, 898, 951, 966, 977, 1000, 1037, 1061, 1084, 1104, 1124, 1145, 1163, 1178, 1209, 1279, 1285, 1290, 1313, 1322, 1335, 1354, 1387, 1403, 1416, 1444, 1445, 1476, 1478, 1489, 1504, 1542, 1553, 1651, 1717, 2989, 3048, 3082, 3098, 3111, 3115, 3148, 3511, 3598, 3674, 3809
Zero-point energy: 576 kJ/mol
Entropy at 298.15 K (vibrations below 60 cm^-1 counted as 60): 559.7 J/(mol K)
Rotational constants (GHz): 0.697, 0.238, 0.214

30
C8H11N7O3S
C -0.00 -1.53 -0.75
H 1.15 -0.43 1.21
H 3.19 2.19 0.66
H 2.11 -1.43 -1.04
N -1.05 -1.61 -1.58
H 1.12 -0.61 -2.28
H 2.25 1.61 -2.05
H 3.55 3.04 -0.69
H 0.64 2.61 0.75
H -0.75 2.93 -0.27
N -4.17 -3.16 -0.13
C -1.15 1.63 1.35
N 2.83 2.48 -0.25
H 3.40 0.61 -1.14
H -2.45 -0.79 2.47
N -1.51 0.41 1.37
N -3.27 -3.18 0.75
O 0.14 1.17 -0.66
H -1.50 2.32 2.11
N 0.06 -2.01 0.52
C 1.38 0.51 -0.46
C -2.11 -2.18 -1.01
S -3.66 -2.46 -1.64
O -2.36 0.17 2.47
O 1.68 0.31 0.89
C 2.55 1.30 -1.05
N -0.99 -2.57 1.07
C -2.08 -2.65 0.31
C 1.22 -0.82 -1.22
C -0.23 2.15 0.29

### NC[C@H](O)[C@H]1C[C@](O)([N+](=O)[O-])[C@@H]1OC(F)(F)F, C7H11F3N2O5

Vibrational wavenumbers, cm⁻¹: 6, 52, 59, 69, 76, 80, 108, 156, 174, 196, 214, 260, 267, 315, 331, 345, 372, 427, 447, 466, 486, 499, 528, 566, 579, 596, 627, 670, 684, 708, 766, 830, 850, 865, 891, 920, 943, 988, 1020, 1023, 1073, 1093, 1116, 1138, 1154, 1176, 1197, 1203, 1214, 1248, 1259, 1271, 1288, 1316, 1321, 1328, 1363, 1386, 1398, 1410, 1413, 1424, 1464, 1481, 1503, 1624, 1662, 2996, 3013, 3086, 3097, 3109, 3119, 3173, 3519, 3608, 3728, 3738
Zero-point energy: 545 kJ/mol
Entropy at 298.15 K (vibrations below 60 cm^-1 counted as 60): 548.6 J/(mol K)
Rotational constants (GHz): 0.519, 0.390, 0.271

28
C7H11F3N2O5
H 0.13 -2.16 -1.91
H -1.25 1.17 0.49
O 0.35 1.63 1.73
N 1.73 2.50 -0.40
O 1.76 3.71 -0.25
H -0.53 -1.73 1.02
C -0.23 1.16 2.84
H -0.43 0.42 -2.06
H 1.38 -0.37 0.29
O 2.66 1.74 -0.26
C 0.36 1.91 -0.73
F -1.54 1.42 2.89
H -0.91 -4.14 -0.04
H -0.16 3.73 -0.91
C 0.39 -0.16 -0.10
H -2.22 -1.85 -0.69
O -1.79 -1.02 -0.45
C 0.03 -2.52 -0.89
C -0.16 1.14 0.50
F 0.35 1.72 3.89
N -0.97 -3.59 -0.89
C 0.47 0.57 -1.46
H 1.37 0.44 -2.06
H 1.02 -2.83 -0.53
F -0.09 -0.17 2.96
O -0.41 2.88 -1.30
H -0.82 -4.23 -1.66
C -0.50 -1.38 -0.02